## Electron affinities of radicals (computed, isolated molecules, 298.15 K, ±2 kJ/mol)

{"radical": "C[Si](C)(C)C=CC1CC1[CH]C(=O)O", "anion": "C[Si](C)(C)C=CC1CC1[CH-]C(=O)O", "electron_affinity_kj_per_mol": 176}
{"radical": "[CH2]S(=O)C1CC1C=Cc1ccc(F)cc1", "anion": "[CH2-]S(=O)C1CC1C=Cc1ccc(F)cc1", "electron_affinity_kj_per_mol": 194}
{"radical": "CS(=O)[C]1CC1C=Cc1ccc(F)cc1", "anion": "CS(=O)[C-]1CC1C=Cc1ccc(F)cc1", "electron_affinity_kj_per_mol": 203}
{"radical": "CSC1CC1C=CCC[O]", "anion": "CSC1CC1C=CCC[O-]", "electron_affinity_kj_per_mol": 219}
{"radical": "CSC=CC1CC1B([O])O", "anion": "CSC=CC1CC1B([O-])O", "electron_affinity_kj_per_mol": 309}
{"radical": "C[Si](C)(C)C=CC1CC1CC([O])=O", "anion": "C[Si](C)(C)C=CC1CC1CC(=O)[O-]", "electron_affinity_kj_per_mol": 344}